**Conformers (calculated, isolated molecules, atoms numbered as in the SMILES, hydrogens last, from a machine-learned potential, ±0.004 eV)**

CC(=O)N[C@@]1(S(N)(=O)=O)CCS[C@H]1OC(=O)c1cnncn1:

conformer	shape	ΔE (eV)
1	C1-C2-N4-C5 172°; C2-N4-C5-S6 -63°; N4-C5-S6-N7 85°; C5-S6-N7-H27 81°; S12-C13-O14-C15 -76°; hydrogen bond N7-H···O3 1.98 Å	0.000
2	C1-C2-N4-C5 179°; C2-N4-C5-S6 -63°; N4-C5-S6-N7 86°; C5-S6-N7-H27 82°; S12-C13-O14-C15 -71°; hydrogen bond N7-H···O3 1.93 Å	0.034
3	C1-C2-N4-C5 170°; C2-N4-C5-S6 -58°; N4-C5-S6-N7 95°; C5-S6-N7-H27 -76°; S12-C13-O14-C15 -75°; hydrogen bond N7-H···O3 2.09 Å	0.053
4	C1-C2-N4-C5 174°; C2-N4-C5-S6 -93°; N4-C5-S6-N7 -167°; C5-S6-N7-H27 -128°; S12-C13-O14-C15 -138°	0.056
5	C1-C2-N4-C5 169°; C2-N4-C5-S6 86°; N4-C5-S6-N7 -40°; C5-S6-N7-H27 -53°; S12-C13-O14-C15 -87°; hydrogen bond N7-H···O3 2.26 Å	0.060

CC(=O)N[C@@]1(S(N)(=O)=O)Cc2c1nnnc2[Si](C)(C)C:

conformer	shape	ΔE (eV)
1	C1-C2-N4-C5 172°; C2-N4-C5-S6 172°; N4-C5-S6-N7 -75°; C5-S6-N7-H25 72°; N15-C16-Si17-C18 65°; hydrogen bond N4-H···O8 2.27 Å	0.000
2	C1-C2-N4-C5 -175°; C2-N4-C5-S6 61°; N4-C5-S6-N7 -87°; C5-S6-N7-H25 50°; N15-C16-Si17-C18 58°; hydrogen bond N7-H···O3 1.97 Å	0.075
3	C1-C2-N4-C5 177°; C2-N4-C5-S6 173°; N4-C5-S6-N7 -71°; C5-S6-N7-H25 150°; N15-C16-Si17-C18 9°	0.112
4	C1-C2-N4-C5 172°; C2-N4-C5-S6 -86°; N4-C5-S6-N7 -64°; C5-S6-N7-H25 -88°; N15-C16-Si17-C18 -61°	0.123
5	C1-C2-N4-C5 -174°; C2-N4-C5-S6 -180°; N4-C5-S6-N7 -162°; C5-S6-N7-H25 94°; N15-C16-Si17-C18 176°; hydrogen bond N4-H···O8 2.26 Å	0.143

CC(=O)N[C@]1(S)CC[C@H]([N+](=O)[O-])CC1:

conformer	shape	ΔE (eV)
1	C1-C2-N4-C5 173°; C2-N4-C5-S6 -59°; N4-C5-S6-H19 67°; C8-C9-N10-O11 -53°	0.000
2	C1-C2-N4-C5 -174°; C2-N4-C5-S6 65°; N4-C5-S6-H19 -63°; C8-C9-N10-O11 -71°	0.061
3	C1-C2-N4-C5 178°; C2-N4-C5-S6 -172°; N4-C5-S6-H19 -67°; C8-C9-N10-O11 -34°	0.075
4	C1-C2-N4-C5 -179°; C2-N4-C5-S6 175°; N4-C5-S6-H19 73°; C8-C9-N10-O11 -73°	0.080
5	C1-C2-N4-C5 17°; C2-N4-C5-S6 177°; N4-C5-S6-H19 66°; C8-C9-N10-O11 49°; N4 on C5 equatorial; S6 on C5 axial; N10 on C9 axial	0.133

CC(=O)N[C@@]1(S)CC[C@]1(S)Cl:

conformer	shape	ΔE (eV)
1	C1-C2-N4-C5 -172°; C2-N4-C5-S6 66°; N4-C5-S6-H16 -69°; C8-C9-S10-H21 169°	0.000
2	C1-C2-N4-C5 173°; C2-N4-C5-S6 -67°; N4-C5-S6-H16 51°; C8-C9-S10-H21 -175°	0.012
3	C1-C2-N4-C5 176°; C2-N4-C5-S6 -76°; N4-C5-S6-H16 -76°; C8-C9-S10-H21 -74°	0.064
4	C1-C2-N4-C5 -177°; C2-N4-C5-S6 -158°; N4-C5-S6-H16 69°; C8-C9-S10-H21 56°	0.069
5	C1-C2-N4-C5 170°; C2-N4-C5-S6 -68°; N4-C5-S6-H16 54°; C8-C9-S10-H21 32°	0.079

CC(=O)N[C@@]1(S[C@@H](Br)C(F)(F)F)CCCCC[C@@H]1F:

conformer	shape	ΔE (eV)
1	C1-C2-N4-C5 173°; C2-N4-C5-S6 -67°; N4-C5-S6-C7 91°; C5-S6-C7-Br8 98°; S6-C7-C9-F10 63°	0.000
2	C1-C2-N4-C5 174°; C2-N4-C5-S6 -175°; N4-C5-S6-C7 -47°; C5-S6-C7-Br8 95°; S6-C7-C9-F10 -177°	0.022
3	C1-C2-N4-C5 -178°; C2-N4-C5-S6 -178°; N4-C5-S6-C7 -64°; C5-S6-C7-Br8 91°; S6-C7-C9-F10 -176°	0.025
4	C1-C2-N4-C5 178°; C2-N4-C5-S6 -84°; N4-C5-S6-C7 71°; C5-S6-C7-Br8 108°; S6-C7-C9-F10 64°	0.035
5	C1-C2-N4-C5 -167°; C2-N4-C5-S6 173°; N4-C5-S6-C7 60°; C5-S6-C7-Br8 107°; S6-C7-C9-F10 63°	0.060

CC(=O)N[C@@]1(S[C@H](Br)C(F)(F)F)CCCCC[C@@H]1F:

conformer	shape	ΔE (eV)
1	C1-C2-N4-C5 173°; C2-N4-C5-S6 179°; N4-C5-S6-C7 -50°; C5-S6-C7-Br8 -123°; S6-C7-C9-F10 57°	0.000
2	C1-C2-N4-C5 178°; C2-N4-C5-S6 -90°; N4-C5-S6-C7 53°; C5-S6-C7-Br8 -99°; S6-C7-C9-F10 -64°	0.010
3	C1-C2-N4-C5 -170°; C2-N4-C5-S6 -180°; N4-C5-S6-C7 61°; C5-S6-C7-Br8 -102°; S6-C7-C9-F10 -64°	0.056
4	C1-C2-N4-C5 -174°; C2-N4-C5-S6 -178°; N4-C5-S6-C7 62°; C5-S6-C7-Br8 -102°; S6-C7-C9-F10 -64°	0.057
5	C1-C2-N4-C5 -161°; C2-N4-C5-S6 62°; N4-C5-S6-C7 81°; C5-S6-C7-Br8 -70°; S6-C7-C9-F10 58°	0.115